Bond dissociation enthalpies of COC(C)CCF (calculated, gas phase, 298.15 K, ±1.8 kJ/mol)

| bond | radicals formed | bond dissociation enthalpy (kJ/mol) |
| --- | --- | --- |
| C-O | methyl radical ([CH3]) + CC([O])CCF | 351.1 |
| C-O | methoxy radical (C[O]) + C[CH]CCF | 363.8 |
| C-C | CO[CH]CCF + methyl radical ([CH3]) | 362.3 |
| C-C | C[CH]OC + [CH2]CF | 364.0 |
| C-C | [CH2]C(C)OC + [CH2]F | 392.6 |
| C-F | [CH2]CC(C)OC + fluorine atom ([F]) | 476.0 |
| C-H | [CH2]OC(C)CCF + hydrogen atom ([H]) | 405.2 |
| C-H | CO[C](C)CCF + hydrogen atom ([H]) | 399.6 |
| C-H | [CH2]C(CCF)OC + hydrogen atom ([H]) | 427.1 |
| C-H | COC(C)[CH]CF + hydrogen atom ([H]) | 424.2 |
| C-H | COC(C)C[CH]F + hydrogen atom ([H]) | 418.5 |